**Conformers of C=C[C@@H](S/C=C\C(=C)C)[C@@H]1CO1 (computed, isolated molecules, atoms numbered as in the SMILES, hydrogens last, ±0.4 kJ/mol)**

conformer,shape,relative energy (kJ/mol)
1,C1-C2-C3-S4 -128°; C2-C3-S4-C5 58°; C3-S4-C5-C6 166°; C5-C6-C7-C8 -179°; C2-C3-C10-C11 143°,0.0
2,C1-C2-C3-S4 119°; C2-C3-S4-C5 -61°; C3-S4-C5-C6 -175°; C5-C6-C7-C8 179°; C2-C3-C10-C11 149°,1.2
3,C1-C2-C3-S4 115°; C2-C3-S4-C5 -68°; C3-S4-C5-C6 -176°; C5-C6-C7-C8 -180°; C2-C3-C10-C11 26°,1.4
4,C1-C2-C3-S4 116°; C2-C3-S4-C5 68°; C3-S4-C5-C6 -176°; C5-C6-C7-C8 -179°; C2-C3-C10-C11 33°,2.5
5,C1-C2-C3-S4 -109°; C2-C3-S4-C5 -155°; C3-S4-C5-C6 170°; C5-C6-C7-C8 -180°; C2-C3-C10-C11 -96°,4.7